Enthalpies of isomers (computed, isolated molecules, 298.15 K, ±0.2 kcal/mol):

C10H12FNO

isomer: relative enthalpy (kcal/mol)
NC[C@H](O)/C=C/c1ccc(F)cc1: 0.0
NC[C@H](O)/C=C\c1ccc(F)cc1: 1.8

C7H12O2S

C=CC/C=C\CS(C)(=O)=O: 1.0
C=CC/C=C/CS(C)(=O)=O: 0.0